# Enthalpies of homolysis (computed, gas phase, 298.15 K, ±0.5 kcal/mol)

## NCC(=O)NCBr

bond: radicals formed; enthalpy of homolysis (kcal/mol)
C-N: amino radical, [NH2] + [CH2]C(=O)NCBr; 84.4
C-C: [CH2]N + O=[C]NCBr; 84.5
C-N: NC[C]=O + [NH]CBr; 97.8
C-N: [NH]C(=O)CN + [CH2]Br; 97.8
C-Br: [CH2]NC(=O)CN + bromine atom, [Br]; 64.3
N-H: [NH]CC(=O)NCBr + hydrogen atom, [H]; 100.2
C-H: N[CH]C(=O)NCBr + hydrogen atom, [H]; 86.9
N-H: NCC(=O)[N]CBr + hydrogen atom, [H]; 110.1
C-H: NCC(=O)N[CH]Br + hydrogen atom, [H]; 95.6

## NCC(=O)NCC1CC1

C-N: amino radical, [NH2] + [CH2]C(=O)NCC1CC1; 84.4
C-C: [CH2]N + O=[C]NCC1CC1; 82.3
C-N: NC[C]=O + [NH]CC1CC1; 97.7
C-N: [NH]C(=O)CN + [CH2]C1CC1; 95.0
C-C: [CH2]NC(=O)CN + [CH]1CC1; 92.0
N-H: [NH]CC(=O)NCC1CC1 + hydrogen atom, [H]; 99.6
C-H: N[CH]C(=O)NCC1CC1 + hydrogen atom, [H]; 83.3
N-H: NCC(=O)[N]CC1CC1 + hydrogen atom, [H]; 109.0
C-H: NCC(=O)N[CH]C1CC1 + hydrogen atom, [H]; 91.8
C-H: NCC(=O)NC[C]1CC1 + hydrogen atom, [H]; 106.7
C-H: NCC(=O)NCC1[CH]C1 + hydrogen atom, [H]; 108.9

## NCC(=O)NCCCO

C-N: amino radical, [NH2] + [CH2]C(=O)NCCCO; 84.6
C-C: [CH2]N + O=[C]NCCCO; 84.5
C-N: NC[C]=O + [NH]CCCO; 100.6
C-N: [NH]C(=O)CN + [CH2]CCO; 102.7
C-C: [CH2]NC(=O)CN + [CH2]CO; 87.8
C-C: [CH2]CNC(=O)CN + [CH2]O; 92.1
C-O: [CH2]CCNC(=O)CN + hydroxyl radical, [OH]; 99.0
N-H: [NH]CC(=O)NCCCO + hydrogen atom, [H]; 99.8
C-H: N[CH]C(=O)NCCCO + hydrogen atom, [H]; 87.6
N-H: NCC(=O)[N]CCCO + hydrogen atom, [H]; 110.3
C-H: NCC(=O)N[CH]CCO + hydrogen atom, [H]; 96.9
C-H: NCC(=O)NC[CH]CO + hydrogen atom, [H]; 100.8
C-H: NCC(=O)NCC[CH]O + hydrogen atom, [H]; 95.2
O-H: NCC(=O)NCCC[O] + hydrogen atom, [H]; 108.0

## NCC(=O)NCCCl

C-N: amino radical, [NH2] + [CH2]C(=O)NCCCl; 84.2
C-C: [CH2]N + O=[C]NCCCl; 83.4
C-N: NC[C]=O + [NH]CCCl; 98.7
C-N: [NH]C(=O)CN + [CH2]CCl; 98.2
C-C: [CH2]NC(=O)CN + [CH2]Cl; 82.8
C-Cl: [CH2]CNC(=O)CN + chlorine atom, [Cl]; 86.4
N-H: [NH]CC(=O)NCCCl + hydrogen atom, [H]; 100.0
C-H: N[CH]C(=O)NCCCl + hydrogen atom, [H]; 84.1
N-H: NCC(=O)[N]CCCl + hydrogen atom, [H]; 110.5
C-H: NCC(=O)N[CH]CCl + hydrogen atom, [H]; 91.9
C-H: NCC(=O)NC[CH]Cl + hydrogen atom, [H]; 99.2

## NCC(=O)NCCl

C-N: amino radical, [NH2] + [CH2]C(=O)NCCl; 86.1
C-C: [CH2]N + O=[C]NCCl; 84.2
C-N: NC[C]=O + [NH]CCl; 97.4
C-N: [NH]C(=O)CN + [CH2]Cl; 96.6
C-Cl: [CH2]NC(=O)CN + chlorine atom, [Cl]; 78.0
N-H: [NH]CC(=O)NCCl + hydrogen atom, [H]; 100.1
C-H: N[CH]C(=O)NCCl + hydrogen atom, [H]; 83.4
N-H: NCC(=O)[N]CCl + hydrogen atom, [H]; 112.1
C-H: NCC(=O)N[CH]Cl + hydrogen atom, [H]; 94.6

## NCCNC(=O)C(N)N

C-N: amino radical, [NH2] + [CH2]CNC(=O)C(N)N; 86.0
C-C: [CH2]N + [CH2]NC(=O)C(N)N; 75.3
C-N: [CH2]CN + [NH]C(=O)C(N)N; 99.6
C-N: [NH]CCN + NC(N)[C]=O; 98.6
C-C: NCCN[C]=O + N[CH]N; 81.3
C-N: N[CH]C(=O)NCCN + amino radical, [NH2]; 72.7
N-H: [NH]CCNC(=O)C(N)N + hydrogen atom, [H]; 99.8
C-H: N[CH]CNC(=O)C(N)N + hydrogen atom, [H]; 90.9
C-H: NC[CH]NC(=O)C(N)N + hydrogen atom, [H]; 90.8
N-H: NCC[N]C(=O)C(N)N + hydrogen atom, [H]; 108.1
C-H: NCCNC(=O)[C](N)N + hydrogen atom, [H]; 80.5
N-H: [NH]C(N)C(=O)NCCN + hydrogen atom, [H]; 99.0

## NCNC(=O)C(N)Br

C-N: amino radical, [NH2] + [CH2]NC(=O)C(N)Br; 81.9
C-N: [CH2]N + [NH]C(=O)C(N)Br; 92.2
C-N: [NH]CN + NC(Br)[C]=O; 99.1
C-C: NCN[C]=O + N[CH]Br; 83.5
C-N: NCNC(=O)[CH]Br + amino radical, [NH2]; 83.8
C-Br: N[CH]C(=O)NCN + bromine atom, [Br]; 58.8
N-H: [NH]CNC(=O)C(N)Br + hydrogen atom, [H]; 100.7
C-H: N[CH]NC(=O)C(N)Br + hydrogen atom, [H]; 92.0
N-H: NC[N]C(=O)C(N)Br + hydrogen atom, [H]; 106.6
C-H: NCNC(=O)[C](N)Br + hydrogen atom, [H]; 84.8
N-H: [NH]C(Br)C(=O)NCN + hydrogen atom, [H]; 102.5

## NCNC(=O)C(N)CN

C-N: amino radical, [NH2] + [CH2]NC(=O)C(N)CN; 79.8
C-N: [CH2]N + [NH]C(=O)C(N)CN; 93.9
C-N: [NH]CN + NCC(N)[C]=O; 97.5
C-C: NCN[C]=O + N[CH]CN; 81.4
C-N: NC[CH]C(=O)NCN + amino radical, [NH2]; 82.8
C-C: N[CH]C(=O)NCN + [CH2]N; 71.0
C-N: [CH2]C(N)C(=O)NCN + amino radical, [NH2]; 86.8
N-H: [NH]CNC(=O)C(N)CN + hydrogen atom, [H]; 100.9
C-H: N[CH]NC(=O)C(N)CN + hydrogen atom, [H]; 93.0
N-H: NC[N]C(=O)C(N)CN + hydrogen atom, [H]; 111.9
C-H: NCNC(=O)[C](N)CN + hydrogen atom, [H]; 84.2
N-H: [NH]C(CN)C(=O)NCN + hydrogen atom, [H]; 100.7
C-H: N[CH]C(N)C(=O)NCN + hydrogen atom, [H]; 93.4
N-H: [NH]CC(N)C(=O)NCN + hydrogen atom, [H]; 102.5